Geometry and vibrations, computed (isolated molecules, Å, at the energy minimum):

O/N=C(\OCC1CCCCCC1)n1ncnn1, C10H17N5O2:

Frequencies (harmonic, cm-1): 26, 30, 55, 56, 111, 130, 136, 183, 190, 233, 258, 295, 320, 336, 356, 364, 398, 414, 436, 448, 499, 517, 563, 687, 704, 719, 744, 779, 832, 845, 860, 882, 898, 903, 955, 958, 981, 1011, 1016, 1034, 1037, 1043, 1064, 1092, 1107, 1145, 1145, 1160, 1199, 1212, 1220, 1232, 1239, 1272, 1278, 1287, 1311, 1317, 1318, 1337, 1353, 1376, 1384, 1391, 1392, 1398, 1405, 1422, 1427, 1465, 1486, 1490, 1492, 1494, 1498, 1510, 1512, 1518, 1739, 3007, 3015, 3017, 3023, 3024, 3030, 3032, 3053, 3061, 3068, 3072, 3079, 3088, 3092, 3157, 3298, 3837
Zero-point energy: 752.9 kJ/mol
Entropy at 298.15 K (vibrations below 60 cm^-1 counted as 60): 526.6 J/(mol K)
Rotational constants (GHz): 0.784, 0.308, 0.256

34
O/N=C(\OCC1CCCCCC1)n1ncnn1
H -0.312 -1.898 2.319
H -1.489 -2.394 1.118
N 2.399 1.077 -1.937
H 1.393 -2.358 0.377
H -0.739 0.544 3.449
C 0.796 -0.679 -2.305
C -2.051 -0.637 2.192
C 0.822 0.191 1.060
C -1.184 1.708 1.672
O 1.397 -1.414 -1.384
H -1.851 -1.804 -3.002
N 2.989 1.976 -2.673
H -2.832 -0.429 1.455
H 0.913 2.177 1.832
C 0.259 1.606 1.170
H -1.344 2.722 2.040
H -1.876 1.583 0.835
C -0.140 -0.845 0.465
H 0.325 2.090 0.193
C -1.572 0.700 2.757
H 1.124 -0.166 2.048
H 2.869 2.355 -4.782
N -0.339 -0.749 -2.880
C 2.551 1.771 -3.938
H -0.811 -0.365 -0.256
C 0.625 -1.930 -0.266
C -0.988 -1.521 1.546
H -2.387 1.119 3.349
N 1.637 0.369 -2.768
O -1.054 -1.880 -2.473
H -2.527 -1.214 2.988
H -0.032 -2.715 -0.625
N 1.698 0.768 -4.033
H 1.730 0.240 0.458

C=C(C)CSC(=O)Cc1ccco1, C10H12O2S:

Frequencies (harmonic, cm-1): 22, 45, 55, 62, 75, 89, 190, 197, 211, 269, 314, 369, 398, 416, 490, 506, 549, 592, 610, 669, 682, 751, 777, 782, 825, 836, 879, 884, 898, 905, 927, 962, 999, 1031, 1035, 1069, 1092, 1107, 1171, 1193, 1196, 1244, 1266, 1288, 1325, 1328, 1414, 1427, 1442, 1446, 1462, 1490, 1503, 1547, 1645, 1704, 1742, 3028, 3062, 3064, 3088, 3119, 3130, 3133, 3147, 3240, 3258, 3270, 3293
Zero-point energy: 521.8 kJ/mol
Entropy at 298.15 K (vibrations below 60 cm^-1 counted as 60): 491.6 J/(mol K)
Rotational constants (GHz): 1.557, 0.375, 0.340

25
C=C(C)CSC(=O)Cc1ccco1
H 2.289 -0.255 1.343
C -1.703 2.032 -3.166
H -0.055 3.505 -3.483
O -0.425 2.882 -1.547
C 1.848 -0.997 0.682
C -0.678 2.870 -2.882
H 0.115 -3.075 -0.094
H -2.072 1.330 0.872
H 1.454 -1.210 3.324
C 0.011 0.992 0.932
C 1.162 -2.095 2.777
C 1.283 -2.154 1.449
S 0.589 -0.140 -0.308
C 0.871 -3.349 0.644
H 2.594 -1.327 -0.041
H 0.758 -2.927 3.336
H 0.465 -4.132 1.280
O 0.490 1.084 2.034
H -2.112 1.833 -4.140
C -1.311 2.024 -0.968
C -1.181 1.835 0.495
H 1.723 -3.755 0.095
H -1.096 2.789 1.014
C -2.118 1.479 -1.913
H -2.901 0.763 -1.737

Cc1c(NC(=O)c2nnn[nH]2)ccnc1/C(C#N)=N/O, C10H8N8O2:

Frequencies (harmonic, cm-1): 24, 27, 46, 60, 75, 99, 122, 138, 166, 180, 211, 214, 255, 275, 280, 318, 338, 361, 378, 435, 456, 498, 515, 537, 561, 614, 633, 650, 656, 684, 697, 740, 754, 782, 795, 827, 873, 877, 900, 996, 998, 1006, 1053, 1058, 1072, 1078, 1091, 1106, 1178, 1217, 1233, 1254, 1270, 1312, 1341, 1364, 1406, 1424, 1469, 1474, 1484, 1502, 1510, 1560, 1598, 1624, 1648, 1650, 1765, 2283, 3035, 3094, 3176, 3188, 3260, 3575, 3649, 3826
Zero-point energy: 513.7 kJ/mol
Entropy at 298.15 K (vibrations below 60 cm^-1 counted as 60): 566.3 J/(mol K)
Rotational constants (GHz): 0.898, 0.147, 0.129

28
Cc1c(NC(=O)c2nnn[nH]2)ccnc1/C(C#N)=N/O
N 3.676 -2.444 2.437
C -0.143 0.146 0.731
N 0.983 -0.683 0.794
C -2.455 1.677 -1.829
H -1.869 2.491 -4.627
H -0.284 0.557 2.840
C -1.797 1.248 -0.571
C -0.700 0.731 1.863
C -3.878 1.899 -1.808
N 4.306 -3.098 0.537
C 2.831 -1.936 1.538
N -2.361 1.801 0.509
H 0.791 0.121 -2.070
C 1.678 -1.071 1.893
N 3.203 -2.330 0.342
C -1.817 1.536 1.690
C -0.151 -0.325 -1.745
H 1.359 -1.028 -0.077
O -2.519 2.340 -3.935
N 4.597 -3.172 1.794
O 1.456 -0.793 3.055
C -0.706 0.375 -0.537
H 0.026 -1.381 -1.531
N -1.748 1.903 -2.878
N -5.026 2.047 -1.820
H -0.836 -0.269 -2.582
H -2.292 1.994 2.548
H 3.676 -2.338 3.438

O=C(CS)C(=O)Cc1ccc(Cl)cc1, C10H9ClO2S:

Frequencies (harmonic, cm-1): 18, 25, 47, 64, 85, 127, 155, 194, 246, 269, 312, 339, 368, 395, 414, 454, 503, 519, 545, 642, 645, 675, 719, 738, 776, 816, 835, 843, 872, 939, 967, 984, 992, 1037, 1068, 1120, 1123, 1156, 1199, 1208, 1223, 1252, 1296, 1310, 1329, 1345, 1440, 1450, 1472, 1530, 1622, 1644, 1759, 1765, 2709, 3082, 3100, 3148, 3172, 3179, 3191, 3213, 3215
Zero-point energy: 435.9 kJ/mol
Entropy at 298.15 K (vibrations below 60 cm^-1 counted as 60): 499.3 J/(mol K)
Rotational constants (GHz): 0.897, 0.310, 0.282

23
O=C(CS)C(=O)Cc1ccc(Cl)cc1
H -0.893 -1.408 2.169
C 1.501 0.514 0.789
C -0.743 1.163 1.350
C 0.213 0.161 1.183
H -1.502 -2.494 -2.514
O 1.228 -2.318 -0.920
C 1.838 1.845 0.575
H -1.750 0.897 1.644
H 2.243 -0.257 0.637
C 0.872 2.825 0.752
H -1.939 -0.063 -2.080
C -0.420 2.497 1.140
H 0.700 -1.900 1.532
C -0.854 -1.726 0.080
C -0.182 -1.288 1.355
Cl 1.281 4.485 0.483
C 0.069 -2.032 -1.113
H 2.837 2.122 0.271
O -2.052 -1.827 -0.060
C -0.564 -1.949 -2.473
H 0.133 -2.326 -3.215
S -0.858 -0.195 -2.856
H -1.157 3.275 1.273